## Tautomers, calculated (isolated molecules, 298.15 K, ±1.5 to 3 kJ/mol)

| tautomer A | tautomer B | ΔH (A to B) (kJ/mol) | ΔG (A to B) (kJ/mol) | B at equilibrium (%) |
| --- | --- | --- | --- | --- |
| CC(C)c1cc(S)cc(=S)[nH]1 | CC(C)c1cc(S)cc(S)n1 | -3.8 | -5.9 | 92 |
| CC(C)=C1CC(=S)C=C(S)N1 | CC(C)c1cc(S)cc(S)n1 | -102.8 | -97.2 | >99 |
| CC(C)=C1C=C(S)CC(=S)N1 | CC(C)c1cc(S)cc(S)n1 | -62.5 | -58.5 | >99 |
| CC(C)C1=CC(=S)CC(S)=N1 | CC(C)c1cc(S)cc(S)n1 | -86.0 | -85.6 | >99 |
| C=CC=C(O)N(C)CBr | C=CCC(=O)N(C)CBr | -66.6 | -69.4 | >99 |
| CSCCC=C(O)O | CSCCCC(=O)O | -97.3 | -96.8 | >99 |
| CC=C1N=c2c(N)c(SC)ccc2=C(C(F)(F)F)N1 | CCc1nc(C(F)(F)F)c2ccc(SC)c(N)c2n1 | -134.7 | -132.3 | >99 |
| CC=C1N=C(C(F)(F)F)c2ccc(SC)c(N)c2N1 | CCc1nc(C(F)(F)F)c2ccc(SC)c(N)c2n1 | -80.2 | -78.3 | >99 |
| O=NC(O)c1cccc2oc(F)nc12 | ON=C(O)c1cccc2oc(F)nc12 | -94.6 | -92.3 | >99 |
| O=C(NO)c1cccc2oc(F)nc12 | ON=C(O)c1cccc2oc(F)nc12 | 28.4 | 30.6 | <1 |